# Enthalpies of isomers, calculated (isolated molecules, 298.15 K)

## C11H10F3NO2 (±0.3 kcal/mol)

isomer,ΔH relative to the lowest isomer listed (kcal/mol)
NC(=O)C/C(O)=C/c1ccc(C(F)(F)F)cc1,0.0
NC(=O)C/C(O)=C\c1ccc(C(F)(F)F)cc1,2.5

## C11H20N2O (±0.2 kcal/mol)

isomer,ΔH relative to the lowest isomer listed (kcal/mol)
CC(=O)N[C@@H]1CCC[C@@H]2CNCC[C@H]21,0.0
CC(=O)N[C@@H]1CCC[C@@H]2CNCC[C@@H]21,1.7
CC(=O)N[C@@H]1CCC[C@H]2CNCC[C@H]21,2.1
CC(=O)N[C@@H]1CCC[C@H]2CNCC[C@@H]21,6.7

## C6H8N2O (±0.19 kcal/mol)

isomer,ΔH relative to the lowest isomer listed (kcal/mol)
CC(=O)NC/C=C\C#N,0.0
CC(=O)NC/C=C/C#N,0.6

## C15H20O2 (±0.3 kcal/mol)

isomer,ΔH relative to the lowest isomer listed (kcal/mol)
C=C[C@@H](COC)OC/C=C/c1ccc(C)cc1,0.0
C=C[C@@H](COC)OC/C=C\c1ccc(C)cc1,1.0

## C9H9FO (±0.2 kcal/mol)

isomer,ΔH relative to the lowest isomer listed (kcal/mol)
F[C@@H]1O[C@@H]1Cc1ccccc1,0.0
F[C@@H]1O[C@H]1Cc1ccccc1,0.4

## C9H22BNO2SSi (±0.2 kcal/mol)

isomer,ΔH relative to the lowest isomer listed (kcal/mol)
C[Si](C)(C)[C@@]1([C@@H](S)B(O)O)CCCNC1,0.0
C[Si](C)(C)[C@@]1([C@H](S)B(O)O)CCCNC1,0.0

## C10H20N6O4S (±0.3 kcal/mol)

isomer,ΔH relative to the lowest isomer listed (kcal/mol)
CC(C)[C@@]1(NNCO)c2conc2[C@H](NN)[C@@H]1S(N)(=O)=O,0.0
CC(C)[C@@]1(NNCO)c2conc2[C@@H](NN)[C@@H]1S(N)(=O)=O,2.3
CC(C)[C@@]1(NNCO)c2conc2[C@@H](NN)[C@H]1S(N)(=O)=O,4.0
CC(C)[C@@]1(NNCO)c2conc2[C@H](NN)[C@H]1S(N)(=O)=O,5.1

## C8H15ClOS (±0.5 kcal/mol)

isomer,ΔH relative to the lowest isomer listed (kcal/mol)
CC(C)(C)CSC(=O)CCCl,0.0
CCO[C@@H]1CSCC[C@H]1CCl,14.1
CC(C)(C)CC(=S)OCCCl,15.0
C[S@@](=O)CC[C@H](Cl)C1CCC1,40.6